# Bonds broken and formed (computed, gas phase, 298.15 K, bond dissociation enthalpies in kcal/mol, ±0.4 kcal/mol)

FC(F)C1COO1 + hydrogen, [H][H] → FCF + C1COO1; broken C-C in FC(F)C1COO1 90.9, H-H in hydrogen, [H][H] 104.1; formed C-H in FCF 101.6, C-H in C1COO1 95.7; ΔH 195.0 - 197.3 = -2.3 kcal/mol

O=CC1COO1 + chloromethane, CCl → methane, C + O=CC1(Cl)COO1; broken H-C in O=CC1COO1 82.7, C-Cl in chloromethane, CCl 83.6; formed H-C in methane, C 104.7, C-Cl in O=CC1(Cl)COO1 68.7; ΔH 166.3 - 173.4 = -7.1 kcal/mol

OCCC1COO1 + hydrogen, [H][H] → CCC1COO1 + water, O; broken C-O in OCCC1COO1 95.0, H-H in hydrogen, [H][H] 104.1; formed C-H in CCC1COO1 101.7, O-H in water, O 118.6; ΔH 199.1 - 220.3 = -21.2 kcal/mol

C1CC(C2COOC2)C1 + hydrogen bromide, Br → bromocyclobutane, BrC1CCC1 + C1COOC1; broken C-C in C1CC(C2COOC2)C1 90.6, Br-H in hydrogen bromide, Br 87.2; formed C-Br in bromocyclobutane, BrC1CCC1 73.0, C-H in C1COOC1 100.1; ΔH 177.8 - 173.1 = 4.7 kcal/mol